Reaction enthalpies from bond strengths, computed (isolated molecules, 298.15 K, bond dissociation enthalpies in kJ/mol, from a machine-learned potential, ±2 kJ/mol)

CN1CCC(S)C1 + hydrogen peroxide, OO → water, O + OCN1CCC(S)C1; broken H-C in CN1CCC(S)C1 387.8, O-O in hydrogen peroxide, OO 209.5; formed H-O in water, O 496.4, C-O in OCN1CCC(S)C1 376.0; ΔH 597.3 - 872.4 = -275.1 kJ/mol